**Acidities, computed (gas phase, 298.15 K, from a machine-learned potential, ±1.7 kJ/mol)**

**O=C(O)C=S**

ion formed,atom,deprotonation enthalpy (kJ/mol)
O=C([O-])C=S,O,1388.6

**OB(O)C=S**

ion formed,atom,deprotonation enthalpy (kJ/mol)
[O-]B(O)C=S,O,1464.3

**OC=S**

ion formed,atom,deprotonation enthalpy (kJ/mol)
[O-]C=S,O,1381.8